# Reaction energies (computed, isolated molecules, 298.15 K, machine-learned potential, ±3 kJ/mol)

reaction,reaction enthalpy (kJ/mol)
COOCCCc1ccccc1 + ClCl (chlorine) → COOCCCc1ccccc1Cl + Cl (hydrogen chloride),-126.7
COOCCCc1ccccc1 + [H][H] (hydrogen) → CO (methanol) + OCCCc1ccccc1,-279.0
COOCCCc1ccccc1 + ClCl (chlorine) → COOCCCc1cccc(Cl)c1 + Cl (hydrogen chloride),-125.5
COOCCCc1ccccc1 + O[N+](=O)[O-] (nitric acid) → COOCCCc1cccc([N+](=O)[O-])c1 + O (water),-129.2
COP(=O)(CCCC(C)C)OC + C (methane) → CCC (propane) + CCCCP(=O)(OC)OC,16.6
COP(=O)(CCCC(C)C)OC + ClCl (chlorine) → COP(=O)(CCCC(C)C)OCCl + Cl (hydrogen chloride),-126.6
COP(=O)(CCCC(C)C)OC + O (water) → CO (methanol) + COP(=O)(O)CCCC(C)C,9.1
COP(=O)(CCCC1CC1)OC + [H][H] (hydrogen) → CCCCCCP(=O)(OC)OC,-146.9
COP(=O)(CCCC1CC1)OC + ClCl (chlorine) → COP(=O)(CCCC1CC1Cl)OC + Cl (hydrogen chloride),-118.9
COP(=O)(CCCC1CC1)OC + O (water) → CO (methanol) + COP(=O)(O)CCCC1CC1,9.4
COP(=O)(CCCC1CC1)OC + ClCl (chlorine) → COP(=O)(CCC(Cl)C1CC1)OC + Cl (hydrogen chloride),-139.9
COP(=O)(OC)OCCCCO + C (methane) → CCCO (1-propanol) + CCOP(=O)(OC)OC,22.6
COP(=O)(OC)OCCCCO + C (methane) → CCCCOP(=O)(OC)OC + CO (methanol),33.6
COP(=O)(OC)OCCCCO + ClCl (chlorine) → COP(=O)(OC)OCCCC(O)Cl + Cl (hydrogen chloride),-144.6
COP(=O)(OC)OCCCCO → COP(=O)(OC)OCCCC=O + [H][H] (hydrogen),75.4
COP(=O)(OC)OCCCOC(C)=O + C (methane) → CCOC(C)=O (ethyl acetate) + CCOP(=O)(OC)OC,19.9
COP(=O)(OC)OCCCOC(C)=O + ClCl (chlorine) → COP(=O)(OC)OCC(Cl)COC(C)=O + Cl (hydrogen chloride),-112.6
COP(=O)(OC)OCCCOC(C)=O + O (water) → CC(=O)O (acetic acid) + COP(=O)(OC)OCCCO,11.2
COP(=O)(OC)OCCCOC(C)=O + O (water) → CC(=O)OCCCO + COP(=O)(O)OC,11.3
COc1ccc(CCCBr)cc1 + ClCl (chlorine) → COc1ccc(CCCBr)c(Cl)c1 + Cl (hydrogen chloride),-122.8
COc1ccc(CCCBr)cc1 + ClCl (chlorine) → COc1ccc(CCCBr)cc1Cl + Cl (hydrogen chloride),-116.6
COc1ccc(CCCBr)cc1 + ClCl (chlorine) → COc1ccc(CC(Cl)CBr)cc1 + Cl (hydrogen chloride),-126.1
COc1ccc(CCCBr)cc1 + O[N+](=O)[O-] (nitric acid) → COc1ccc(CCCBr)c([N+](=O)[O-])c1 + O (water),-119.2
COc1ccc(CCCC(F)(F)F)cc1 + C (methane) → CCC(F)(F)F + CCc1ccc(OC)cc1,12.4
COc1ccc(CCCC(F)(F)F)cc1 + O[N+](=O)[O-] (nitric acid) → COc1ccc(CCCC(F)(F)F)cc1[N+](=O)[O-] + O (water),-103.9
COc1ccc(CCCC(F)(F)F)cc1 + ClCl (chlorine) → COc1ccc(C(Cl)CCC(F)(F)F)cc1 + Cl (hydrogen chloride),-125.0
COc1ccc(CCCC(F)(F)F)cc1 + ClCl (chlorine) → COc1ccc(CCC(Cl)C(F)(F)F)cc1 + Cl (hydrogen chloride),-111.1
COc1ccc(CCCS(C)=O)cc1 + O[N+](=O)[O-] (nitric acid) → COc1ccc(CCCS(C)=O)c([N+](=O)[O-])c1 + O (water),-123.5
COc1ccc(CCCS(C)=O)cc1 + ClCl (chlorine) → COc1ccc(CCCS(C)=O)c(Cl)c1 + Cl (hydrogen chloride),-122.9
COc1ccc(CCCS(C)=O)cc1 + O[N+](=O)[O-] (nitric acid) → COc1ccc(CCCS(C)=O)cc1[N+](=O)[O-] + O (water),-108.2
COc1ccc(CCCS(C)=O)cc1 + C (methane) → CCS(C)=O + CCc1ccc(OC)cc1,16.4